A relaxed molecule: calculated positions (Å); atoms in no particular order

Positions:
H1 -0.285 -3.672 -0.222
H2 -1.170 0.152 1.294
C3 -1.155 1.709 -0.176
C4 -1.773 0.732 0.606
H5 5.076 -2.022 1.277
C6 -1.933 2.464 -1.052
H7 -4.977 1.103 -0.444
C8 -0.098 -2.644 0.069
O9 3.433 -1.288 0.343
O10 1.318 -0.485 1.600
C11 -3.912 1.270 -0.372
H12 2.106 -0.454 -2.002
H13 3.742 -1.588 2.375
C14 0.341 1.901 -0.094
H15 0.576 2.961 -0.215
H16 -0.635 -1.968 -0.597
H17 0.703 1.570 0.875
O18 1.316 -2.439 -0.042
H19 -1.464 3.232 -1.655
C20 4.002 -2.044 1.422
C21 1.685 -0.020 -1.101
H22 -0.421 -2.477 1.094
H23 -3.613 -0.238 1.127
C24 -3.144 0.515 0.509
H25 0.932 1.579 -2.185
P26 1.885 -1.009 0.356
H27 3.643 -3.069 1.389
C28 -3.303 2.248 -1.151
H29 -3.895 2.844 -1.831
C30 1.021 1.140 -1.195

Bonds of each atom but hydrogen, with their lengths:
C3: C4 1.396, C6 1.394, C14 1.510
C4: H2 1.083, C3 1.396, C24 1.391
C6: C3 1.394, H19 1.083, C28 1.390
C8: H1 1.085, H16 1.090, O18 1.433, H22 1.088
O9: C20 1.435, P26 1.573
O10: P26 1.464
C11: H7 1.080, C24 1.391, C28 1.391
C14: C3 1.510, H15 1.092, H17 1.086, C30 1.501
O18: C8 1.433, P26 1.590
C20: H5 1.084, O9 1.435, H13 1.088, H27 1.087
C21: H12 1.085, P26 1.772, C30 1.340
C24: C4 1.391, C11 1.391, H23 1.081
P26: O9 1.573, O10 1.464, O18 1.590, C21 1.772
C28: C6 1.390, C11 1.391, H29 1.081
C30: C14 1.501, C21 1.340, H25 1.087

Double bonds: O10=P26, C21=C30
Aromatic bonds: C3:C4, C3:C6, C4:C24, C6:C28, C11:C24, C11:C28

SMILES: COP(=O)(/C=C\Cc1ccccc1)OC

Atoms in the order of the SMILES: C8, O18, P26, O10, C21, C30, C14, C3, C6, C28, C11, C24, C4, O9, C20